# Reaction enthalpies from bond strengths, computed (gas phase, 298.15 K, bond dissociation enthalpies in kJ/mol, ±1.9 kJ/mol)

CCC(=S)CN(C)C + C → CN(C)C + CCC(C)=S; broken N-C in CCC(=S)CN(C)C 257.1, C-H in C 438.0; formed N-C in CN(C)C 329.9, C-H in CCC(C)=S 349.0; ΔH 695.1 - 678.9 = 16.2 kJ/mol

CCCC=S + BrBr → Br + S=CCCCBr; broken H-C in CCCC=S 424.8, Br-Br in BrBr 192.5; formed H-Br in Br 364.7, C-Br in S=CCCCBr 297.5; ΔH 617.3 - 662.2 = -44.9 kJ/mol